# Bond strengths, calculated (isolated molecules, 298.15 K, machine-learned potential, ±2 kJ/mol)

## Cc1cccc(C(=O)CC(=O)O)c1

| bond | radicals formed | bond dissociation enthalpy (kJ/mol) |
| --- | --- | --- |
| C-C | methyl radical, [CH3] + O=C(O)CC(=O)c1c[c]ccc1 | 435 |
| C-C | Cc1c[c]ccc1 + O=[C]CC(=O)O | 417 |
| C-C | Cc1cccc([C]=O)c1 + [CH2]C(=O)O | 330 |
| C-C | [CH2]C(=O)c1cccc(C)c1 + O=[C]O | 360 |
| C-O | Cc1cccc(C(=O)C[C]=O)c1 + hydroxyl radical, [OH] | 459 |
| C-H | [CH2]c1cccc(C(=O)CC(=O)O)c1 + hydrogen atom, [H] | 377 |
| C-H | Cc1[c]ccc(C(=O)CC(=O)O)c1 + hydrogen atom, [H] | 472 |
| C-H | Cc1c[c]cc(C(=O)CC(=O)O)c1 + hydrogen atom, [H] | 473 |
| C-H | Cc1cc[c]c(C(=O)CC(=O)O)c1 + hydrogen atom, [H] | 470 |
| C-H | Cc1cccc(C(=O)[CH]C(=O)O)c1 + hydrogen atom, [H] | 382 |
| O-H | Cc1cccc(C(=O)CC([O])=O)c1 + hydrogen atom, [H] | 464 |
| C-H | Cc1[c]c(C(=O)CC(=O)O)ccc1 + hydrogen atom, [H] | 468 |

## Fc1ccc(CC=C=CC2CC2)cc1

| bond | radicals formed | bond dissociation enthalpy (kJ/mol) |
| --- | --- | --- |
| C-F | fluorine atom, [F] + C(=CCc1cc[c]cc1)=CC1CC1 | 530 |
| C-C | Fc1cc[c]cc1 + [CH2]C=C=CC1CC1 | 382 |
| C-C | [CH2]c1ccc(F)cc1 + [CH]=C=CC1CC1 | 275 |
| C-C | [CH]=C=CCc1ccc(F)cc1 + [CH]1CC1 | 375 |
| C-H | Fc1[c]cc(CC=C=CC2CC2)cc1 + hydrogen atom, [H] | 481 |
| C-H | Fc1c[c]c(CC=C=CC2CC2)cc1 + hydrogen atom, [H] | 473 |
| C-H | Fc1ccc([CH]C=C=CC2CC2)cc1 + hydrogen atom, [H] | 337 |
| C-H | Fc1ccc(C[C]=C=CC2CC2)cc1 + hydrogen atom, [H] | 366 |
| C-H | Fc1ccc(CC=C=[C]C2CC2)cc1 + hydrogen atom, [H] | 363 |
| C-H | Fc1ccc(CC=C=C[C]2CC2)cc1 + hydrogen atom, [H] | 411 |
| C-H | Fc1ccc(CC=C=CC2[CH]C2)cc1 + hydrogen atom, [H] | 456 |

## CSc1cccc(SC)n1

| bond | radicals formed | bond dissociation enthalpy (kJ/mol) |
| --- | --- | --- |
| C-S | methyl radical, [CH3] + CSc1cccc([S])n1 | 303 |
| C-S | C[S] + CSc1ccc[c]n1 | 354 |
| C-H | [CH2]Sc1cccc(SC)n1 + hydrogen atom, [H] | 395 |
| C-H | CSc1[c]ccc(SC)n1 + hydrogen atom, [H] | 479 |
| C-H | CSc1c[c]cc(SC)n1 + hydrogen atom, [H] | 469 |

## CC=CC1CCC1

| bond | radicals formed | bond dissociation enthalpy (kJ/mol) |
| --- | --- | --- |
| C-C | methyl radical, [CH3] + [CH]=CC1CCC1 | 425 |
| C-C | [CH]=CC + [CH]1CCC1 | 427 |
| C-H | [CH2]C=CC1CCC1 + hydrogen atom, [H] | 363 |
| C-H | C[C]=CC1CCC1 + hydrogen atom, [H] | 453 |
| C-H | CC=[C]C1CCC1 + hydrogen atom, [H] | 454 |
| C-H | CC=C[C]1CCC1 + hydrogen atom, [H] | 355 |
| C-H | CC=CC1[CH]CC1 + hydrogen atom, [H] | 421 |
| C-H | CC=CC1C[CH]C1 + hydrogen atom, [H] | 420 |

## NC(=O)c1ccc(OCc2ccccc2)cc1N(N)B(O)O

| bond | radicals formed | bond dissociation enthalpy (kJ/mol) |
| --- | --- | --- |
| C-N | amino radical, [NH2] + NN(B(O)O)c1cc(OCc2ccccc2)ccc1[C]=O | 409 |
| C-C | N[C]=O + NN(B(O)O)c1[c]ccc(OCc2ccccc2)c1 | 429 |
| C-O | NC(=O)c1cc[c]cc1N(N)B(O)O + [O]Cc1ccccc1 | 427 |
| C-O | NC(=O)c1ccc([O])cc1N(N)B(O)O + benzyl radical, [CH2]c1ccccc1 | 229 |
| C-C | [CH2]Oc1ccc(C(N)=O)c(N(N)B(O)O)c1 + phenyl radical, [c]1ccccc1 | 419 |
| C-N | NC(=O)c1[c]cc(OCc2ccccc2)cc1 + N[N]B(O)O | 365 |
| N-N | NC(=O)c1ccc(OCc2ccccc2)cc1[N]B(O)O + amino radical, [NH2] | 242 |
| B-N | N[N]c1cc(OCc2ccccc2)ccc1C(N)=O + O[B]O | 393 |
| B-O | NC(=O)c1ccc(OCc2ccccc2)cc1N(N)[B]O + hydroxyl radical, [OH] | 607 |
| N-H | [NH]C(=O)c1ccc(OCc2ccccc2)cc1N(N)B(O)O + hydrogen atom, [H] | 464 |
| C-H | NC(=O)c1[c]cc(OCc2ccccc2)cc1N(N)B(O)O + hydrogen atom, [H] | 467 |
| C-H | NC(=O)c1c[c]c(OCc2ccccc2)cc1N(N)B(O)O + hydrogen atom, [H] | 474 |
| C-H | NC(=O)c1ccc(O[CH]c2ccccc2)cc1N(N)B(O)O + hydrogen atom, [H] | 354 |
| C-H | NC(=O)c1ccc(OCc2[c]cccc2)cc1N(N)B(O)O + hydrogen atom, [H] | 471 |
| C-H | NC(=O)c1ccc(OCc2c[c]ccc2)cc1N(N)B(O)O + hydrogen atom, [H] | 472 |
| C-H | NC(=O)c1ccc(OCc2cc[c]cc2)cc1N(N)B(O)O + hydrogen atom, [H] | 472 |
| C-H | NC(=O)c1ccc(OCc2ccccc2)[c]c1N(N)B(O)O + hydrogen atom, [H] | 479 |
| N-H | [NH]N(B(O)O)c1cc(OCc2ccccc2)ccc1C(N)=O + hydrogen atom, [H] | 351 |
| O-H | NC(=O)c1ccc(OCc2ccccc2)cc1N(N)B([O])O + hydrogen atom, [H] | 403 |

## CCc1cccc2cc(C3CC3)[nH]c12

| bond | radicals formed | bond dissociation enthalpy (kJ/mol) |
| --- | --- | --- |
| C-C | methyl radical, [CH3] + [CH2]c1cccc2cc(C3CC3)[nH]c12 | 320 |
| C-C | ethyl radical, [CH2]C + [c]1cccc2cc(C3CC3)[nH]c12 | 432 |
| C-C | CCc1cccc2c[c][nH]c12 + [CH]1CC1 | 503 |
| C-H | [CH2]Cc1cccc2cc(C3CC3)[nH]c12 + hydrogen atom, [H] | 421 |
| C-H | C[CH]c1cccc2cc(C3CC3)[nH]c12 + hydrogen atom, [H] | 363 |
| C-H | CCc1[c]ccc2cc(C3CC3)[nH]c12 + hydrogen atom, [H] | 472 |
| C-H | CCc1c[c]cc2cc(C3CC3)[nH]c12 + hydrogen atom, [H] | 472 |
| C-H | CCc1cc[c]c2cc(C3CC3)[nH]c12 + hydrogen atom, [H] | 473 |
| C-H | CCc1cccc2[c]c(C3CC3)[nH]c12 + hydrogen atom, [H] | 500 |
| C-H | CCc1cccc2cc([C]3CC3)[nH]c12 + hydrogen atom, [H] | 399 |
| C-H | CCc1cccc2cc(C3[CH]C3)[nH]c12 + hydrogen atom, [H] | 455 |
| N-H | CCc1cccc2c1[N]C(C1CC1)=C2 + hydrogen atom, [H] | 370 |

## NC(=O)c1cccc(C=CCC2CC2)c1

| bond | radicals formed | bond dissociation enthalpy (kJ/mol) |
| --- | --- | --- |
| C-N | amino radical, [NH2] + O=[C]c1cccc(C=CCC2CC2)c1 | 410 |
| C-C | N[C]=O + [c]1cccc(C=CCC2CC2)c1 | 421 |
| C-C | NC(=O)c1c[c]ccc1 + [CH]=CCC1CC1 | 490 |
| C-C | [CH]=Cc1cccc(C(N)=O)c1 + [CH2]C1CC1 | 412 |
| C-C | [CH2]C=Cc1cccc(C(N)=O)c1 + [CH]1CC1 | 333 |
| N-H | [NH]C(=O)c1cccc(C=CCC2CC2)c1 + hydrogen atom, [H] | 462 |
| C-H | NC(=O)c1[c]ccc(C=CCC2CC2)c1 + hydrogen atom, [H] | 465 |
| C-H | NC(=O)c1c[c]cc(C=CCC2CC2)c1 + hydrogen atom, [H] | 472 |
| C-H | NC(=O)c1cc[c]c(C=CCC2CC2)c1 + hydrogen atom, [H] | 473 |
| C-H | NC(=O)c1cccc([C]=CCC2CC2)c1 + hydrogen atom, [H] | 436 |
| C-H | NC(=O)c1cccc(C=[C]CC2CC2)c1 + hydrogen atom, [H] | 451 |
| C-H | NC(=O)c1cccc(C=C[CH]C2CC2)c1 + hydrogen atom, [H] | 332 |
| C-H | NC(=O)c1cccc(C=CC[C]2CC2)c1 + hydrogen atom, [H] | 447 |
| C-H | NC(=O)c1cccc(C=CCC2[CH]C2)c1 + hydrogen atom, [H] | 455 |
| C-H | NC(=O)c1[c]c(C=CCC2CC2)ccc1 + hydrogen atom, [H] | 462 |